Conformers (calculated, gas phase, atoms numbered as in the SMILES, hydrogens last, machine-learned potential, ±0.4 kJ/mol)

NCNC(=O)CC(=O)O:

conformer  shape                                                                                                                     energy above the lowest (kJ/mol)
1          H10-N1-C2-N3 -62°; N1-C2-N3-C4 69°; C2-N3-C4-O5 0°; N3-C4-C6-C7 -14°; C4-C6-C7-O8 21°; hydrogen bond N3-H···O8 1.97 Å     0.00
2          H10-N1-C2-N3 58°; N1-C2-N3-C4 69°; C2-N3-C4-O5 1°; N3-C4-C6-C7 0°; C4-C6-C7-O8 6°; hydrogen bond N3-H···O8 1.95 Å         0.05
3          H10-N1-C2-N3 -62°; N1-C2-N3-C4 70°; C2-N3-C4-O5 0°; N3-C4-C6-C7 143°; C4-C6-C7-O8 -151°; hydrogen bond O9-H···O5 1.73 Å   0.74
4          H10-N1-C2-N3 158°; N1-C2-N3-C4 139°; C2-N3-C4-O5 2°; N3-C4-C6-C7 144°; C4-C6-C7-O8 -151°; hydrogen bond O9-H···O5 1.72 Å  6.54

NCNC(=O)CCc1ccccc1:

conformer  shape                                                                                     energy above the lowest (kJ/mol)
1          H14-N1-C2-N3 -62°; N1-C2-N3-C4 65°; C2-N3-C4-O5 8°; N3-C4-C6-C7 114°; C4-C6-C7-C8 -58°    0.00
2          H14-N1-C2-N3 55°; N1-C2-N3-C4 65°; C2-N3-C4-O5 7°; N3-C4-C6-C7 117°; C4-C6-C7-C8 -61°     0.00
3          H14-N1-C2-N3 58°; N1-C2-N3-C4 70°; C2-N3-C4-O5 -4°; N3-C4-C6-C7 -123°; C4-C6-C7-C8 65°    3.12
4          H14-N1-C2-N3 -62°; N1-C2-N3-C4 67°; C2-N3-C4-O5 4°; N3-C4-C6-C7 -163°; C4-C6-C7-C8 -179°  9.01

NCNC(=O)CO:

conformer  shape                                                                                                                     energy above the lowest (kJ/mol)
1          H8-N1-C2-N3 -62°; N1-C2-N3-C4 69°; C2-N3-C4-O5 1°; N3-C4-C6-O7 180°; C4-C6-O7-H15 0°; hydrogen bond O7-H···O5 1.99 Å      0.00
2          H8-N1-C2-N3 -62°; N1-C2-N3-C4 69°; C2-N3-C4-O5 2°; N3-C4-C6-O7 5°; C4-C6-O7-H15 -173°                                     2.39
3          H8-N1-C2-N3 61°; N1-C2-N3-C4 -70°; C2-N3-C4-O5 2°; N3-C4-C6-O7 -8°; C4-C6-O7-H15 -90°                                     3.69
4          H8-N1-C2-N3 168°; N1-C2-N3-C4 76°; C2-N3-C4-O5 9°; N3-C4-C6-O7 -179°; C4-C6-O7-H15 0°; hydrogen bond O7-H···O5 1.99 Å     4.83
5          H8-N1-C2-N3 62°; N1-C2-N3-C4 88°; C2-N3-C4-O5 -171°; N3-C4-C6-O7 -180°; C4-C6-O7-H15 -2°; hydrogen bond O7-H···O5 1.95 Å  11.29

NCNC(=O)C[N+](=O)[O-]:

conformer  shape                                                                                                                      energy above the lowest (kJ/mol)
1          H10-N1-C2-N3 62°; N1-C2-N3-C4 -69°; C2-N3-C4-O5 -2°; N3-C4-C6-N7 28°; C4-C6-N7-O8 -66°; hydrogen bond N3-H···O8 2.08 Å     0.00
2          H10-N1-C2-N3 -57°; N1-C2-N3-C4 -69°; C2-N3-C4-O5 -1°; N3-C4-C6-N7 -35°; C4-C6-N7-O8 -112°; hydrogen bond N3-H···O9 2.09 Å  0.27
3          H10-N1-C2-N3 -166°; N1-C2-N3-C4 -73°; C2-N3-C4-O5 -5°; N3-C4-C6-N7 25°; C4-C6-N7-O8 112°; hydrogen bond N3-H···O9 2.11 Å   5.62
4          H10-N1-C2-N3 -80°; N1-C2-N3-C4 149°; C2-N3-C4-O5 1°; N3-C4-C6-N7 30°; C4-C6-N7-O8 109°; hydrogen bond N3-H···O9 2.12 Å     8.74